Bond dissociation enthalpies, computed (isolated molecules, 298.15 K, ±3 kJ/mol)

CC(=O)Nc1ccnc(Cc2ccccc2)c1:

| bond | radicals formed | bond dissociation enthalpy (kJ/mol) |
| --- | --- | --- |
| C-C | [CH3] + O=[C]Nc1ccnc(Cc2ccccc2)c1 | 370 |
| C-N | C[C]=O + [NH]c1ccnc(Cc2ccccc2)c1 | 363 |
| C-N | CC([NH])=O + [c]1ccnc(Cc2ccccc2)c1 | 464 |
| C-C | CC(=O)Nc1c[c]ncc1 + [CH2]c1ccccc1 | 369 |
| C-C | [CH2]c1cc(NC(C)=O)ccn1 + [c]1ccccc1 | 389 |
| C-H | [CH2]C(=O)Nc1ccnc(Cc2ccccc2)c1 + [H] | 412 |
| N-H | CC(=O)[N]c1ccnc(Cc2ccccc2)c1 + [H] | 423 |
| C-H | CC(=O)Nc1[c]cnc(Cc2ccccc2)c1 + [H] | 478 |
| C-H | CC(=O)Nc1c[c]nc(Cc2ccccc2)c1 + [H] | 449 |
| C-H | CC(=O)Nc1ccnc([CH]c2ccccc2)c1 + [H] | 355 |
| C-H | CC(=O)Nc1ccnc(Cc2[c]cccc2)c1 + [H] | 472 |
| C-H | CC(=O)Nc1ccnc(Cc2c[c]ccc2)c1 + [H] | 471 |
| C-H | CC(=O)Nc1ccnc(Cc2cc[c]cc2)c1 + [H] | 472 |
| C-H | CC(=O)Nc1[c]c(Cc2ccccc2)ncc1 + [H] | 474 |

Nc1ccc(C(=S)Cc2ccco2)cc1:

| bond | radicals formed | bond dissociation enthalpy (kJ/mol) |
| --- | --- | --- |
| C-N | [NH2] + S=C(Cc1ccco1)c1cc[c]cc1 | 446 |
| C-C | Nc1cc[c]cc1 + S=[C]Cc1ccco1 | 434 |
| C-C | Nc1ccc([C]=S)cc1 + [CH2]c1ccco1 | 277 |
| C-C | [CH2]C(=S)c1ccc(N)cc1 + [c]1ccco1 | 400 |
| N-H | [NH]c1ccc(C(=S)Cc2ccco2)cc1 + [H] | 380 |
| C-H | Nc1[c]cc(C(=S)Cc2ccco2)cc1 + [H] | 473 |
| C-H | Nc1c[c]c(C(=S)Cc2ccco2)cc1 + [H] | 467 |
| C-H | Nc1ccc(C(=S)[CH]c2ccco2)cc1 + [H] | 314 |
| C-H | Nc1ccc(C(=S)Cc2[c]cco2)cc1 + [H] | 504 |
| C-H | Nc1ccc(C(=S)Cc2c[c]co2)cc1 + [H] | 501 |
| C-H | Nc1ccc(C(=S)Cc2cc[c]o2)cc1 + [H] | 501 |